# Bonds broken and formed (computed, gas phase, 298.15 K, bond dissociation enthalpies in kcal/mol, ±0.5 kcal/mol)

N#Cc1ccc(PCCO)cc1 + [H][H] → CCPc1ccc(C#N)cc1 + O; broken C-O in N#Cc1ccc(PCCO)cc1 92.5, H-H in [H][H] 104.1; formed C-H in CCPc1ccc(C#N)cc1 99.6, O-H in O 118.6; ΔH 196.6 - 218.2 = -21.6 kcal/mol

NC(=O)CPC=O + OO → O + NC(=O)CPC(=O)O; broken H-C in NC(=O)CPC=O 84.4, O-O in OO 50.1; formed H-O in O 118.6, C-O in NC(=O)CPC(=O)O 103.7; ΔH 134.5 - 222.3 = -87.8 kcal/mol